Computed forces (±0.009 eV/Å), one bond to hydrogen stretched or pressed. Atoms in the order of the SMILES, hydrogens last

| molecule | bond | relaxed length (Å) | length (Å) | force on H, away from its neighbour (eV/Å) | energy above the relaxed shape (eV) |
| --- | --- | --- | --- | --- | --- |
| CS(=O)(=O)[C@@H](Cc1ccc([N+](=O)[O-])cc1)C(=O)O | C1–H19 | 1.085 | 0.999 | 3.871 | 0.156 |
| CC(=O)[C@@H]1CCC[C@H]1O[N+](=O)[O-] | C6–H20 | 1.088 | 1.198 | -2.658 | 0.161 |
| COP(=O)(OC)O[C@@H]1CCC[C@@H]1C(N)=O | C1–H18 | 1.088 | 1.415 | -4.499 | 1.001 |